Calculated electron affinities of radicals (gas phase, 298.15 K, ±3 kJ/mol)

{"radical": "[CH2]C(=O)NCNC(=O)c1cccc(SC)c1", "anion": "[CH2-]C(=O)NCNC(=O)c1cccc(SC)c1", "electron_affinity_kj_per_mol": 200.8}
{"radical": "CSc1cccc(C(=O)NC[N]C(C)=O)c1", "anion": "CSc1cccc(C(=O)NC[N-]C(C)=O)c1", "electron_affinity_kj_per_mol": 320.6}
{"radical": "CSc1cccc(C(=O)[N]CNC(C)=O)c1", "anion": "CSc1cccc(C(=O)[N-]CNC(C)=O)c1", "electron_affinity_kj_per_mol": 334.2}